**Reaction thermochemistry (computed, gas phase, 298.15 K, machine-learned potential, ±4 kJ/mol)**

reaction: reaction enthalpy (kJ/mol); ΔG (kJ/mol)
CC(=O)NCOC(=N)CCc1ccccc1 + hydrogen ([H][H]) ⇌ CC(=O)NCOC(N)CCc1ccccc1: -32; -1